# Electron affinities of radicals, computed (isolated molecules, 298.15 K, ±0.5 kcal/mol)

| radical | anion | electron affinity (kcal/mol) |
| --- | --- | --- |
| [O]C=Cc1ccc(Cl)cc1 | [O-]C=Cc1ccc(Cl)cc1 | 54.0 |